**Heats of reaction (computed, gas phase, 298.15 K, ±0.03 eV)**

reaction: heat of reaction (eV)
CCC(=S)OCOC(F)(F)F + CCO (ethanol) = OCCCC(=S)OCOC(F)(F)F + C (methane): -0.142
C=CCC(=S)OCOC(F)(F)F + O (water) = OCCCC(=S)OCOC(F)(F)F: -0.423
CCCCO (1-butanol) + FC(F)(F)OCOC=S = OCCCC(=S)OCOC(F)(F)F + C (methane): -0.448
OCCC(Cl)C(=S)OCOC(F)(F)F + Cl (hydrogen chloride) = OCCCC(=S)OCOC(F)(F)F + ClCl (chlorine): 1.177
CC(=S)OCOc1ccccc1 + CCCO (1-propanol) = OCCCC(=S)OCOc1ccccc1 + C (methane): -0.215
C=CCC(=S)OCOc1ccccc1 + O (water) = OCCCC(=S)OCOc1ccccc1: -0.469
OCCC(Cl)C(=S)OCOc1ccccc1 + Cl (hydrogen chloride) = OCCCC(=S)OCOc1ccccc1 + ClCl (chlorine): 1.169
O=CCCC(=S)OCOc1ccccc1 + [H][H] (hydrogen) = OCCCC(=S)OCOc1ccccc1: -0.825
CCCOC(=S)CF + CO (methanol) = OCCCOC(=S)CF + C (methane): -0.270
CC(=S)OCCCO + CF (fluoromethane) = OCCCOC(=S)CF + C (methane): -0.017
C=CCOC(=S)CF + O (water) = OCCCOC(=S)CF: -0.470
O=CCCOC(=S)CF + [H][H] (hydrogen) = OCCCOC(=S)CF: -0.815
OCC(Cl)OC(=S)CBr + Cl (hydrogen chloride) = OCCOC(=S)CBr + ClCl (chlorine): 1.173
NCC(=S)OCCO + Br (hydrogen bromide) = OCCOC(=S)CBr + N (ammonia): -0.151
CCO (ethanol) + COC(=S)CBr = OCCOC(=S)CBr + C (methane): -0.254
CBr (bromomethane) + CC(=S)OCCO = OCCOC(=S)CBr + C (methane): -0.035
S=C(CC1CC1)OCC1CCC1Cl + Cl (hydrogen chloride) = S=C(CC1CC1)OCC1CCC1 + ClCl (chlorine): 1.361
S=C(CC1(Cl)CC1)OCC1CCC1 + Cl (hydrogen chloride) = S=C(CC1CC1)OCC1CCC1 + ClCl (chlorine): 1.284
CCC(C)COC(=S)CC1CC1 = S=C(CC1CC1)OCC1CCC1 + [H][H] (hydrogen): 1.531
CCCCCOC(=S)CC1CC1 = S=C(CC1CC1)OCC1CCC1 + [H][H] (hydrogen): 1.468
S=C(CC(Cl)Cl)OCBr + Cl (hydrogen chloride) = S=C(CCCl)OCBr + ClCl (chlorine): 1.145
S=C(CCCl)OC(Cl)Br + Cl (hydrogen chloride) = S=C(CCCl)OCBr + ClCl (chlorine): 1.066
C=CC(=S)OCBr + Cl (hydrogen chloride) = S=C(CCCl)OCBr: -0.545
NCOC(=S)CCCl + Br (hydrogen bromide) = S=C(CCCl)OCBr + N (ammonia): 0.167
O=[N+]([O-])c1ccc(OCC(=S)OCBr)cc1 + O (water) = S=C(COc1ccccc1)OCBr + O[N+](=O)[O-] (nitric acid): 1.347
CCOc1ccccc1 + S=COCBr = S=C(COc1ccccc1)OCBr + C (methane): -0.231
S=C(COc1ccccc1)OCCl + Br (hydrogen bromide) = S=C(COc1ccccc1)OCBr + Cl (hydrogen chloride): -0.079
S=C(COc1ccccc1)OC(Cl)Br + Cl (hydrogen chloride) = S=C(COc1ccccc1)OCBr + ClCl (chlorine): 1.063
S=C(CS)OCc1ccncc1Cl + Cl (hydrogen chloride) = S=C(CS)OCc1ccncc1 + ClCl (chlorine): 1.248
O=[N+]([O-])c1cnccc1COC(=S)CS + O (water) = S=C(CS)OCc1ccncc1 + O[N+](=O)[O-] (nitric acid): 1.132
S=C(CS)OC(Cl)c1ccncc1 + Cl (hydrogen chloride) = S=C(CS)OCc1ccncc1 + ClCl (chlorine): 1.208
S=C(OCc1ccncc1)C(S)Cl + Cl (hydrogen chloride) = S=C(CS)OCc1ccncc1 + ClCl (chlorine): 1.103